Isomers, computed (isolated molecules, 298.15 K)

C8H12 (±0.008 eV)

isomer	ΔH relative to the lowest isomer listed (eV)
C#CC/C=C\C(C)C	0.085
C#CC/C=C/C(C)C	0.000

C15H24N6O2S (±0.015 eV)

isomer	ΔH relative to the lowest isomer listed (eV)
NNc1cc(C(=O)N[C@@H]2C[C@]3(CCO)CCCS[C@H]3CN2)cnn1	0.000
NNc1cc(C(=O)N[C@@H]2C[C@@]3(CCO)CCCS[C@H]3CN2)cnn1	0.112
NNc1cc(C(=O)N[C@@H]2C[C@@]3(CCO)CCCS[C@@H]3CN2)cnn1	0.124
NNc1cc(C(=O)N[C@@H]2C[C@]3(CCO)CCCS[C@@H]3CN2)cnn1	0.081

C5H5F3O2 (±0.009 eV)

isomer	ΔH relative to the lowest isomer listed (eV)
CC(=O)/C=C(/O)C(F)(F)F	0.583
CC(=O)/C=C(\O)C(F)(F)F	0.000

C8H11NO3 (±0.01 eV)

isomer	ΔH relative to the lowest isomer listed (eV)
N#C[C@@H]1CCC[C@H](C(=O)OO)C1	0.020
N#C[C@@H]1CCC[C@@H](C(=O)OO)C1	0.000

C14H25NO3S (±0.04 eV)

isomer	ΔH relative to the lowest isomer listed (eV)
CN[C@@]12[C@H](CC[C@@H]3O[C@@H](OC)S[C@H]31)CC[C@]2(C)OC	0.663
CO[C@@H]1C[C@@H]2SCC[C@@H]2N[C@H]1C[C@@H]1CCCCOO1	2.497
CC(=O)[C@@]1(/C(C)=N/OC(C)C)CCSCC[C@H](O)C1	1.047
CCO[C@@]1(CCO)C[C@H]2[C@@H](CO1)C[C@@H]1CCN[C@@]12S	0.000

C14H20N4O3Si (±0.014 eV)

isomer	ΔH relative to the lowest isomer listed (eV)
C[Si](C)([C@@H]1CCCCN1)[C@@H](C#N)Oc1cc([N+](=O)[O-])ccn1	0.015
C[Si](C)([C@@H]1CCCCN1)[C@H](C#N)Oc1cc([N+](=O)[O-])ccn1	0.000

C5H4N2O4 (±0.009 eV)

isomer	ΔH relative to the lowest isomer listed (eV)
N#C[C@@H]1C[C@@H]([N+](=O)[O-])OC1=O	0.000
N#C[C@@H]1C[C@H]([N+](=O)[O-])OC1=O	0.086

C5H10F2Si (±0.008 eV)

isomer	ΔH relative to the lowest isomer listed (eV)
FC(F)[C@@H]1CC[C@@H]1[SiH3]	0.034
FC(F)[C@@H]1CC[C@H]1[SiH3]	0.000